Computed reaction enthalpies from bond strengths (isolated molecules, 298.15 K, bond dissociation enthalpies in kcal/mol, ±0.5 kcal/mol):

C(CC1CC1)CC1CC1 + hydrogen fluoride, F -> FCCCC1CC1 + cyclopropane, C1CC1; broken C-C in C(CC1CC1)CC1CC1 98.2, F-H in hydrogen fluoride, F 136.3; formed C-F in FCCCC1CC1 113.3, C-H in cyclopropane, C1CC1 108.7; ΔH 234.5 - 222.0 = 12.5 kcal/mol

C1CC(CCCC2CCC2)C1 + hydrogen, [H][H] -> ethylcyclobutane, CCC1CCC1 + methylcyclobutane, CC1CCC1; broken C-C in C1CC(CCCC2CCC2)C1 88.3, H-H in hydrogen, [H][H] 104.1; formed C-H in ethylcyclobutane, CCC1CCC1 101.4, C-H in methylcyclobutane, CC1CCC1 100.5; ΔH 192.4 - 201.9 = -9.5 kcal/mol

C=C(C)CCC + hydrogen fluoride, F -> C=C(C)CCCF + hydrogen, [H][H]; broken C-H in C=C(C)CCC 101.2, F-H in hydrogen fluoride, F 136.3; formed C-F in C=C(C)CCCF 113.1, H-H in hydrogen, [H][H] 104.1; ΔH 237.5 - 217.2 = 20.3 kcal/mol

C=C(C)CCCC1CO1 + chloromethane, CCl -> methane, C + C=C(C)CCCC1(Cl)CO1; broken H-C in C=C(C)CCCC1CO1 102.5, C-Cl in chloromethane, CCl 83.6; formed H-C in methane, C 104.7, C-Cl in C=C(C)CCCC1(Cl)CO1 89.7; ΔH 186.1 - 194.4 = -8.3 kcal/mol

C=C(C)CCCCOC + chlorine, ClCl -> COCCl + C=C(C)CCCCl; broken C-C in C=C(C)CCCCOC 86.6, Cl-Cl in chlorine, ClCl 57.8; formed C-Cl in COCCl 83.4, C-Cl in C=C(C)CCCCl 85.4; ΔH 144.4 - 168.8 = -24.4 kcal/mol

C=C(C)CCCc1ccc(N)cc1 + bromine, BrBr -> Nc1ccc(CCCBr)cc1 + C=C(C)Br; broken C-C in C=C(C)CCCc1ccc(N)cc1 98.9, Br-Br in bromine, BrBr 46.0; formed C-Br in Nc1ccc(CCCBr)cc1 72.7, C-Br in C=C(C)Br 79.0; ΔH 144.9 - 151.7 = -6.8 kcal/mol